Computed conformers of O=C(O)[C@@H]1[C@@H](S)[C@@H]1OCc1conn1 (gas phase, atoms numbered as in the SMILES, hydrogens last, ±0.1 kcal/mol)

conformer  shape                                                                                     ΔE (kcal/mol)
1          O1-C2-O3-H15 0°; O1-C2-C4-C5 18°; C4-C5-S6-H18 -72°; C5-C7-O8-C9 -164°; C7-O8-C9-C10 70°  0.00
2          O1-C2-O3-H15 0°; O1-C2-C4-C5 10°; C4-C5-S6-H18 138°; C5-C7-O8-C9 64°; C7-O8-C9-C10 60°    0.45
3          O1-C2-O3-H15 0°; O1-C2-C4-C5 13°; C4-C5-S6-H18 -72°; C5-C7-O8-C9 78°; C7-O8-C9-C10 -98°   0.53
4          O1-C2-O3-H15 0°; O1-C2-C4-C5 13°; C4-C5-S6-H18 148°; C5-C7-O8-C9 74°; C7-O8-C9-C10 -149°  0.62